Tautomeric equilibria, computed (isolated molecules, 298.15 K, machine-learned potential, ±0.5 kcal/mol)

tautomer A,tautomer B,ΔH (A to B) (kcal/mol),ΔG (A to B) (kcal/mol)
CS(=O)(=O)c1cnc(C#N)[nH]1,CS(=O)(=O)c1c[nH]c(C#N)n1,-1.0,-1.0
CS(=O)(=O)c1cnc(C(F)(F)F)[nH]1,CS(=O)(=O)c1c[nH]c(C(F)(F)F)n1,-0.9,-1.0
CS(=O)(=O)c1cnc(C2CC2)[nH]1,CS(=O)(=O)c1c[nH]c(C2CC2)n1,-0.5,-0.6
CS(=O)(=O)C1=NC(=CO)N=C1,CS(=O)(=O)c1c[nH]c(C=O)n1,-17.3,-17.4
CS(=O)(=O)c1cnc(C=O)[nH]1,CS(=O)(=O)c1c[nH]c(C=O)n1,-1.6,-1.6
CS(=O)(=O)C1=NC(C=O)N=C1,CS(=O)(=O)c1c[nH]c(C=O)n1,-26.9,-26.3
CS(=O)(=O)C1=CNC(=Cc2ccccc2)N1,CS(=O)(=O)c1c[nH]c(Cc2ccccc2)n1,-22.6,-22.5
CS(=O)(=O)c1cnc(Cc2ccccc2)[nH]1,CS(=O)(=O)c1c[nH]c(Cc2ccccc2)n1,-0.8,-0.8
CS(=O)(=O)c1cnc(F)[nH]1,CS(=O)(=O)c1c[nH]c(F)n1,-0.5,-0.5
CS(=O)(=O)c1c[nH]c(=N)[nH]1,CS(=O)(=O)c1c[nH]c(N)n1,-11.0,-11.0
CS(=O)(=O)c1cnc(N)[nH]1,CS(=O)(=O)c1c[nH]c(N)n1,-0.1,-0.1
CS(=O)(=O)c1c[nH]c(=O)[nH]1,CS(=O)(=O)c1c[nH]c(O)n1,7.2,7.3
CS(=O)(=O)c1cnc(O)[nH]1,CS(=O)(=O)c1c[nH]c(O)n1,-0.3,-0.3
CS(=O)(=O)c1c[nH]c(=S)[nH]1,CS(=O)(=O)c1c[nH]c(S)n1,3.5,2.7
CS(=O)(=O)c1cnc(S)[nH]1,CS(=O)(=O)c1c[nH]c(S)n1,-0.5,-0.7
CS(=O)(=O)c1cnc([N+](=O)[O-])[nH]1,CS(=O)(=O)c1c[nH]c([N+](=O)[O-])n1,-1.4,-1.4
CS(=O)(=O)c1cnc[nH]1,CS(=O)(=O)c1c[nH]cn1,1.3,1.3
CS(=O)(=O)c1ncc(-c2ccccc2)[nH]1,CS(=O)(=O)c1nc(-c2ccccc2)c[nH]1,-0.8,-0.8